A relaxed molecule: calculated positions (bohr); atoms in no particular order

Positions:
N1 3.528 -0.734 7.511
O2 1.412 -0.431 8.389
C3 -2.502 0.839 -4.489
H4 -0.132 2.441 -7.312
C5 1.280 -0.969 3.281
H6 -0.430 -0.817 4.369
O7 5.786 -1.242 3.729
O8 5.497 -0.830 8.673
H9 -1.923 4.644 -5.589
C10 3.726 -1.022 4.581
H11 -4.615 -0.843 -0.317
O12 -3.141 -0.522 0.706
O13 -0.672 0.789 -2.715
H14 -3.442 2.721 -7.895
H15 3.041 -1.214 -0.272
C16 -1.078 -1.084 -0.778
C17 -1.975 2.785 -6.468
H18 -1.317 -2.895 -1.744
C19 1.281 -1.088 0.761
O20 -4.325 -0.530 -4.415

Bonds of each atom but hydrogen, with their lengths:
N1: O2 2.311, O8 2.288, C10 2.951
O2: N1 2.311
C3: O13 2.549, C17 2.825, O20 2.281
C5: H6 2.032, C10 2.771, C19 2.523
O7: C10 2.240
O8: N1 2.288
C10: N1 2.951, C5 2.771, O7 2.240
O12: H11 1.823, C16 2.603
O13: C3 2.549, C16 2.725
C16: O12 2.603, O13 2.725, H18 2.066, C19 2.817
C17: C3 2.825, H4 2.056, H9 2.057, H14 2.048
C19: C5 2.523, H15 2.045, C16 2.817
O20: C3 2.281

Double bonds: N1=O2, C3=O20, C5=C19, O7=C10

C16 [C@H]: H18, O12, C19 anticlockwise seen from O13
C19=C5 E: C16 and C10 on opposite sides

SMILES: CC(=O)O[C@H](O)/C=C/C(=O)[N+](=O)[O-]

Atoms in the order of the SMILES: C17, C3, O20, O13, C16, O12, C19, C5, C10, O7, N1, O2, O8